Calculated vibrations (isolated molecules, harmonic)

C#CC[C@H](CC#N)OC(C)=O, C8H9NO2:

Frequencies (harmonic, cm-1): 42, 55, 57, 88, 109, 138, 160, 218, 288, 336, 361, 375, 379, 428, 535, 603, 652, 654, 669, 674, 835, 876, 912, 952, 989, 1011, 1042, 1075, 1091, 1143, 1208, 1267, 1276, 1316, 1347, 1395, 1398, 1418, 1476, 1480, 1487, 1488, 1803, 2181, 2300, 3057, 3068, 3079, 3097, 3112, 3134, 3143, 3185, 3462
Zero-point energy: 97.1 kcal/mol
Entropy at 298.15 K (vibrations below 60 cm^-1 counted as 60): 459.2 J/(mol K)
Rotational constants (GHz): 1.602, 0.721, 0.593

C#CC[C@H](CCC)OC(C)=O, C9H14O2:

Frequencies (harmonic, cm-1): 42, 58, 64, 72, 80, 87, 160, 179, 214, 248, 303, 313, 336, 386, 471, 476, 548, 611, 642, 657, 662, 748, 838, 864, 934, 940, 973, 976, 1034, 1060, 1072, 1084, 1116, 1142, 1171, 1235, 1282, 1287, 1313, 1318, 1338, 1379, 1396, 1416, 1419, 1425, 1480, 1481, 1485, 1488, 1502, 1508, 1517, 1798, 2178, 3026, 3034, 3037, 3050, 3066, 3068, 3082, 3093, 3107, 3110, 3117, 3141, 3181, 3464
Zero-point energy: 133.5 kcal/mol
Entropy at 298.15 K (vibrations below 60 cm^-1 counted as 60): 485.3 J/(mol K)
Rotational constants (GHz): 1.036, 0.809, 0.495

C#CC[C@H](CCCl)OC(C)=O, C8H11ClO2:

Frequencies (harmonic, cm-1): 31, 45, 53, 77, 93, 124, 144, 195, 224, 288, 334, 358, 402, 428, 485, 604, 636, 646, 658, 679, 708, 795, 869, 885, 933, 979, 1008, 1039, 1056, 1073, 1091, 1132, 1206, 1230, 1274, 1280, 1319, 1339, 1366, 1399, 1418, 1426, 1474, 1480, 1481, 1488, 1493, 1800, 2177, 3047, 3056, 3066, 3093, 3103, 3109, 3111, 3141, 3165, 3183, 3463
Zero-point energy: 110.4 kcal/mol
Entropy at 298.15 K (vibrations below 60 cm^-1 counted as 60): 475.0 J/(mol K)
Rotational constants (GHz): 1.030, 0.672, 0.485

C#CC[C@H](CN(C)C)OC(C)=O, C9H15NO2:

Frequencies (harmonic, cm-1): 32, 42, 52, 54, 87, 114, 149, 162, 232, 254, 262, 282, 322, 345, 360, 410, 424, 467, 521, 603, 638, 651, 657, 672, 833, 861, 905, 936, 968, 1014, 1060, 1069, 1073, 1077, 1091, 1120, 1141, 1182, 1224, 1268, 1286, 1303, 1314, 1352, 1359, 1396, 1412, 1432, 1446, 1469, 1474, 1481, 1487, 1495, 1498, 1508, 1510, 1518, 1796, 2176, 2940, 2943, 2949, 3066, 3067, 3080, 3082, 3087, 3102, 3117, 3128, 3130, 3142, 3182, 3464
Zero-point energy: 144.1 kcal/mol
Entropy at 298.15 K (vibrations below 60 cm^-1 counted as 60): 500.3 J/(mol K)
Rotational constants (GHz): 1.276, 0.575, 0.472

C#CC[C@H](COC(F)(F)F)OC(C)=O, C8H9F3O3:

Frequencies (harmonic, cm-1): 14, 32, 48, 51, 83, 98, 105, 147, 177, 218, 222, 300, 336, 381, 405, 440, 442, 539, 556, 609, 626, 636, 651, 663, 668, 714, 871, 885, 894, 978, 989, 1002, 1034, 1074, 1089, 1123, 1162, 1193, 1228, 1264, 1282, 1292, 1313, 1322, 1392, 1406, 1418, 1436, 1480, 1486, 1487, 1520, 1801, 2181, 3068, 3070, 3078, 3092, 3120, 3143, 3146, 3185, 3461
Zero-point energy: 104.5 kcal/mol
Entropy at 298.15 K (vibrations below 60 cm^-1 counted as 60): 514.7 J/(mol K)
Rotational constants (GHz): 0.716, 0.504, 0.343